**Conformers (calculated, isolated molecules, atoms numbered as in the SMILES, hydrogens last, ±0.4 kJ/mol)**

CC(C)[C@@H]1CN(CN)CCO1

conformer,shape,relative energy (kJ/mol)
1,C1-C2-C4-C5 -56°; C5-N6-C7-N8 70°; N6-C7-N8-H24 -71°; C2 on C4 equatorial; C7 on N6 equatorial,0.00
2,C1-C2-C4-C5 -172°; C5-N6-C7-N8 170°; N6-C7-N8-H24 172°; C2 on C4 equatorial; C7 on N6 equatorial,3.44
3,C1-C2-C4-C5 -172°; C5-N6-C7-N8 67°; N6-C7-N8-H24 70°; C2 on C4 equatorial; C7 on N6 equatorial,3.61
4,C1-C2-C4-C5 179°; C5-N6-C7-N8 -74°; N6-C7-N8-H24 73°; C2 on C4 equatorial; C7 on N6 axial,14.95
5,C1-C2-C4-C5 64°; C5-N6-C7-N8 -160°; N6-C7-N8-H24 44°; C2 on C4 equatorial; C7 on N6 axial,17.09

CCOCS(=O)(=O)c1ccccc1[C@@](/C=N\O)(SC)c1nnsn1

conformer,shape,relative energy (kJ/mol)
1,C1-C2-O3-C4 -80°; C2-O3-C4-S5 -88°; O3-C4-S5-O6 56°; C4-S5-C8-C9 84°; C12-C13-C14-C15 -126°,0.00
2,C1-C2-O3-C4 76°; C2-O3-C4-S5 104°; O3-C4-S5-O6 -171°; C4-S5-C8-C9 88°; C12-C13-C14-C15 -129°,8.79

CCNC(=O)OC(=O)[C@@H]1c2nc[nH]c2CN[C@@H]1O

conformer,shape,relative energy (kJ/mol)
1,C1-C2-N3-C4 80°; C2-N3-C4-O5 -1°; N3-C4-O6-C7 -80°; C4-O6-C7-O8 -21°; O6-C7-C9-C10 -86°; hydrogen bond N3-H···N11 2.15 Å; hydrogen bond O18-H···O8 1.91 Å,0.00
2,C1-C2-N3-C4 78°; C2-N3-C4-O5 12°; N3-C4-O6-C7 81°; C4-O6-C7-O8 10°; O6-C7-C9-C10 -134°; hydrogen bond N16-H···O8 2.27 Å,10.84
3,C1-C2-N3-C4 -177°; C2-N3-C4-O5 15°; N3-C4-O6-C7 151°; C4-O6-C7-O8 160°; O6-C7-C9-C10 -60°; hydrogen bond O18-H···O8 1.96 Å,11.12
4,C1-C2-N3-C4 79°; C2-N3-C4-O5 10°; N3-C4-O6-C7 74°; C4-O6-C7-O8 21°; O6-C7-C9-C10 60°; hydrogen bond N3-H···N11 2.23 Å,11.44
5,C1-C2-N3-C4 78°; C2-N3-C4-O5 3°; N3-C4-O6-C7 -4°; C4-O6-C7-O8 -8°; O6-C7-C9-C10 -98°; hydrogen bond N3-H···O8 1.88 Å; hydrogen bond O18-H···O8 1.91 Å,13.80

CCNC(=O)OC(=O)[C@@H]1c2nc[nH]c2CN[C@H]1O

conformer,shape,relative energy (kJ/mol)
1,C1-C2-N3-C4 -81°; C2-N3-C4-O5 -4°; N3-C4-O6-C7 -4°; C4-O6-C7-O8 3°; O6-C7-C9-C10 62°; hydrogen bond N3-H···O8 1.86 Å,0.00
2,C1-C2-N3-C4 79°; C2-N3-C4-O5 3°; N3-C4-O6-C7 2°; C4-O6-C7-O8 -2°; O6-C7-C9-C10 -111°; hydrogen bond N3-H···O8 1.86 Å,2.23
3,C1-C2-N3-C4 78°; C2-N3-C4-O5 2°; N3-C4-O6-C7 0°; C4-O6-C7-O8 -1°; O6-C7-C9-C10 -115°; hydrogen bond N3-H···O8 1.86 Å,2.32
4,C1-C2-N3-C4 -80°; C2-N3-C4-O5 -3°; N3-C4-O6-C7 -3°; C4-O6-C7-O8 3°; O6-C7-C9-C10 60°; hydrogen bond N3-H···O8 1.87 Å,6.32
5,C1-C2-N3-C4 177°; C2-N3-C4-O5 -2°; N3-C4-O6-C7 -6°; C4-O6-C7-O8 -4°; O6-C7-C9-C10 -96°; hydrogen bond N3-H···O8 1.87 Å,7.04